## Geometry and vibrations, calculated (gas phase, Å, at the energy minimum)

### CCO[C@H]1CC[C@H]2CCC[C@H]3SCN[C@@H](Cl)[C@@]23C[C@@H]1C=O, C16H26ClNO2S

47
CCO[C@H]1CC[C@H]2CCC[C@H]3SCN[C@@H](Cl)[C@@]23C[C@@H]1C=O C16H26ClNO2S
C 0.130 -1.164 2.042
H -1.930 0.818 -2.403
H 1.517 -2.470 1.100
H 1.120 1.447 1.292
O -2.003 -1.188 0.995
O -1.605 1.926 3.389
H -3.660 -2.869 2.267
C 0.329 1.393 0.539
H 3.273 -2.041 -0.271
H 2.147 -2.004 -1.611
C 0.873 0.506 -0.619
C -0.357 0.054 -1.430
C 1.859 1.398 -1.423
H 2.490 1.891 -0.674
H -0.131 -2.025 2.659
C 0.838 -1.673 0.787
C -1.254 2.104 2.248
C 3.588 -0.403 -1.626
C 2.674 -1.375 -0.897
H 0.082 1.241 -3.800
S 1.040 2.802 -2.247
H -0.962 2.635 -3.459
H 4.243 -0.939 -2.314
H 2.314 -0.145 0.770
H 0.812 -0.550 2.637
H -1.097 3.131 1.869
H -1.786 1.162 0.478
Cl 0.000 -1.245 -2.722
H -4.932 -1.679 2.586
C -0.994 1.019 1.223
C -3.860 -1.813 2.440
H 0.196 2.402 0.147
H -3.598 0.068 1.411
C -0.309 1.890 -3.012
H -3.357 -1.510 3.357
C -1.157 -0.387 1.822
N -1.055 1.142 -2.014
H -1.634 -0.261 2.796
H 3.450 1.378 -2.842
C -3.387 -0.996 1.255
C 2.785 0.649 -2.378
H -1.034 -0.493 -0.784
H 2.208 0.183 -3.176
H 4.235 0.099 -0.899
C 1.686 -0.654 0.025
H -3.906 -1.307 0.349
H 0.115 -2.145 0.120

Frequencies (harmonic, cm-1): 34, 43, 56, 80, 96, 105, 123, 131, 154, 182, 193, 208, 229, 237, 260, 270, 284, 286, 317, 336, 361, 376, 378, 404, 420, 430, 453, 468, 487, 508, 526, 565, 604, 627, 679, 690, 732, 741, 755, 805, 813, 828, 841, 867, 881, 897, 904, 927, 938, 952, 974, 986, 994, 1006, 1023, 1034, 1056, 1068, 1088, 1103, 1117, 1123, 1131, 1144, 1155, 1165, 1171, 1184, 1202, 1206, 1219, 1233, 1246, 1255, 1272, 1290, 1295, 1314, 1321, 1330, 1332, 1338, 1351, 1360, 1365, 1375, 1384, 1390, 1393, 1396, 1402, 1410, 1418, 1421, 1424, 1429, 1438, 1479, 1489, 1492, 1493, 1496, 1497, 1500, 1501, 1506, 1513, 1518, 1773, 2920, 2971, 3006, 3008, 3010, 3011, 3025, 3027, 3030, 3036, 3042, 3043, 3056, 3058, 3076, 3077, 3084, 3084, 3087, 3109, 3121, 3121, 3122, 3132, 3151, 3531
Zero-point energy: 1076.7 kJ/mol
Entropy at 298.15 K (vibrations below 60 cm^-1 counted as 60): 608.3 J/(mol K)
Rotational constants (GHz): 0.398, 0.206, 0.192

### CC(=O)N1CCN(C(F)(F)F)CC1, C7H11F3N2O

24
CC(=O)N1CCN(C(F)(F)F)CC1 C7H11F3N2O
H -0.360 -0.368 -2.149
H 2.004 1.192 0.795
C 1.202 0.480 0.622
H -3.853 1.491 1.026
H -1.440 -1.495 -1.304
H 0.288 1.757 -0.831
H -2.278 1.539 1.838
F 3.821 -0.131 0.099
C -0.614 -0.803 -1.177
H 0.331 -2.033 0.309
C 0.603 -1.508 -0.614
C -0.012 1.202 0.064
H 0.937 0.001 1.572
C 2.893 -1.077 -0.044
F 3.291 -1.910 -1.004
N -1.046 0.246 -0.273
C -2.378 0.386 0.008
N 1.650 -0.513 -0.356
H -2.548 2.503 0.386
C -2.782 1.557 0.873
H 0.975 -2.230 -1.335
H -0.379 1.908 0.801
F 2.903 -1.791 1.106
O -3.207 -0.404 -0.413

Frequencies (harmonic, cm-1): 22, 62, 101, 115, 149, 189, 246, 250, 275, 306, 378, 430, 447, 460, 480, 522, 590, 599, 602, 612, 702, 734, 793, 869, 947, 974, 1003, 1018, 1056, 1072, 1087, 1092, 1146, 1155, 1188, 1236, 1247, 1275, 1289, 1307, 1328, 1372, 1393, 1395, 1399, 1414, 1433, 1476, 1486, 1493, 1499, 1501, 1510, 1515, 1729, 2997, 3005, 3019, 3027, 3053, 3124, 3131, 3136, 3152, 3154, 3175
Zero-point energy: 502.1 kJ/mol
Entropy at 298.15 K (vibrations below 60 cm^-1 counted as 60): 454.7 J/(mol K)
Rotational constants (GHz): 2.003, 0.403, 0.368

### CC(=O)NCC(=O)/N=C/CO, C6H10N2O3

21
CC(=O)NCC(=O)/N=C/CO C6H10N2O3
H 3.721 0.123 1.876
H 3.617 1.211 0.476
C 2.032 -0.188 0.549
N 1.287 -0.579 1.619
C 3.460 0.193 0.823
H -0.260 -1.630 0.703
C -1.571 0.466 -1.327
H -3.636 -0.411 -0.843
N -1.788 0.177 -0.109
H 4.109 -0.463 0.248
C -0.118 -0.803 1.395
H -2.219 -0.445 -3.114
C -0.778 0.448 0.826
H 1.605 -0.344 2.540
O -3.790 -0.350 -1.794
H -2.865 1.167 -2.832
H -0.622 0.885 -1.660
C -2.633 0.214 -2.345
H -0.598 -1.054 2.339
O 1.549 -0.174 -0.573
O -0.501 1.558 1.204

Frequencies (harmonic, cm-1): 30, 41, 50, 75, 102, 114, 158, 206, 247, 268, 322, 372, 395, 432, 475, 593, 618, 627, 654, 777, 852, 882, 925, 944, 1007, 1054, 1063, 1076, 1130, 1149, 1193, 1266, 1271, 1305, 1319, 1379, 1401, 1408, 1464, 1469, 1481, 1492, 1499, 1543, 1720, 1739, 1788, 3010, 3040, 3062, 3082, 3106, 3137, 3149, 3151, 3664, 3741
Zero-point energy: 439.7 kJ/mol
Entropy at 298.15 K (vibrations below 60 cm^-1 counted as 60): 467.7 J/(mol K)
Rotational constants (GHz): 2.412, 0.546, 0.504